Conformers, computed (gas phase, atoms numbered as in the SMILES, hydrogens last, machine-learned potential, ±0.1 kcal/mol):

COC(=O)c1cccc(/C=C\[Si](C)(C)C)c1

conformer	shape	relative energy (kcal/mol)
1	C1-O2-C3-O4 0°; O2-C3-C5-C6 -178°; C8-C9-C10-C11 139°; C10-C11-Si12-C13 91°	0.00
2	C1-O2-C3-O4 0°; O2-C3-C5-C6 0°; C8-C9-C10-C11 142°; C10-C11-Si12-C13 -34°	0.04
3	C1-O2-C3-O4 0°; O2-C3-C5-C6 1°; C8-C9-C10-C11 46°; C10-C11-Si12-C13 31°	0.79
4	C1-O2-C3-O4 1°; O2-C3-C5-C6 -180°; C8-C9-C10-C11 -52°; C10-C11-Si12-C13 94°	0.83

CO/C=C\c1cccc(-c2ccc(C#N)cc2)c1

conformer	shape	relative energy (kcal/mol)
1	C1-O2-C3-C4 -178°; C3-C4-C5-C6 178°; C8-C9-C10-C11 -143°	0.00
2	C1-O2-C3-C4 -178°; C3-C4-C5-C6 -1°; C8-C9-C10-C11 38°	0.30